**Vibrations of NCC(=O)Nc1ccc(C(=O)Cc2nnsn2)cc1, C11H11N5O2S (calculated, gas phase, harmonic)**

Harmonic vibrations (cm^-1): 18, 29, 47, 48, 54, 72, 100, 104, 132, 147, 226, 242, 274, 299, 305, 337, 378, 416, 443, 496, 525, 544, 555, 576, 598, 615, 642, 664, 697, 733, 741, 756, 823, 846, 855, 858, 865, 877, 880, 938, 942, 980, 989, 998, 1006, 1032, 1039, 1096, 1136, 1153, 1179, 1195, 1242, 1247, 1250, 1274, 1327, 1334, 1344, 1354, 1374, 1393, 1441, 1452, 1483, 1516, 1542, 1575, 1633, 1655, 1669, 1743, 1762, 3055, 3068, 3106, 3123, 3174, 3196, 3212, 3252, 3528, 3535, 3616
Zero-point energy: 586 kJ/mol
Entropy at 298.15 K (vibrations below 60 cm^-1 counted as 60): 569.4 J/(mol K)
Rotational constants (GHz): 1.592, 0.100, 0.097